# Proton affinities (calculated, isolated molecules, 298.15 K, ±2 kJ/mol)

## FC1CCN(Cc2ccccc2)CC1

| ion formed | atom | proton affinity (kJ/mol) |
| --- | --- | --- |
| FC1CC[NH+](Cc2ccccc2)CC1 | N | 971.6 |

## Cc1cn[nH]c1

| ion formed | atom | proton affinity (kJ/mol) |
| --- | --- | --- |
| Cc1c[nH][nH+]c1 | N | 907.7 |

## COC(=O)C(NC(=O)c1ccccc1)SC

| ion formed | atom | proton affinity (kJ/mol) |
| --- | --- | --- |
| COC(=O)C(NC(=[OH+])c1ccccc1)SC | O | 923.5 |

## O=C1CCC(C2CC2)CC1C1CC1

| ion formed | atom | proton affinity (kJ/mol) |
| --- | --- | --- |
| [OH+]=C1CCC(C2CC2)CC1C1CC1 | O | 874.1 |

## Oc1cccs1

| ion formed | atom | proton affinity (kJ/mol) |
| --- | --- | --- |
| [OH2+]c1cccs1 | O | 718.5 |

## CCCC=CC(=O)COC

| ion formed | atom | proton affinity (kJ/mol) |
| --- | --- | --- |
| CCCC=CC(=[OH+])COC | O | 896.7 |